Enthalpies of homolysis, computed (isolated molecules, 298.15 K, some bonds left out, machine-learned potential, ±2 kJ/mol)

NCCBS

| bond | radicals formed | enthalpy of homolysis (kJ/mol) |
| --- | --- | --- |
| C-N | amino radical, [NH2] + [CH2]CBS | 353 |
| C-C | [CH2]N + [CH2]BS | 310 |
| C-B | [CH2]CN + [BH]S | 421 |
| B-S | [BH]CCN + sulfanyl radical, [SH] | 465 |
| N-H | [NH]CCBS + hydrogen atom, [H] | 421 |
| C-H | N[CH]CBS + hydrogen atom, [H] | 382 |
| C-H | NC[CH]BS + hydrogen atom, [H] | 381 |
| B-H | NCC[B]S + hydrogen atom, [H] | 433 |
| S-H | NCCB[S] + hydrogen atom, [H] | 354 |

C#CCC(O)=CC(=O)CC(C)(C)C

| bond | radicals formed | enthalpy of homolysis (kJ/mol) |
| --- | --- | --- |
| C-C | [C]#C + [CH2]C(O)=CC(=O)CC(C)(C)C | 472 |
| C-O | C#CC[C]=CC(=O)CC(C)(C)C + hydroxyl radical, [OH] | 508 |
| C-C | [CH]=C(O)CC#C + CC(C)(C)C[C]=O | 455 |
| C-C | C#CCC(O)=C[C]=O + [CH2]C(C)(C)C | 371 |
| C-C | C#CCC(O)=CC([CH2])=O + tert-butyl radical, C[C](C)C | 337 |
| C-C | C#CCC(O)=CC(=O)C[C](C)C + methyl radical, [CH3] | 360 |
| C-H | [C]#CCC(O)=CC(=O)CC(C)(C)C + hydrogen atom, [H] | 559 |
| C-H | C#C[CH]C(O)=CC(=O)CC(C)(C)C + hydrogen atom, [H] | 340 |
| O-H | C#CCC([O])=CC(=O)CC(C)(C)C + hydrogen atom, [H] | 404 |
| C-H | C#CCC(O)=[C]C(=O)CC(C)(C)C + hydrogen atom, [H] | 489 |
| C-H | C#CCC(O)=CC(=O)[CH]C(C)(C)C + hydrogen atom, [H] | 385 |
| C-H | C#CCC(O)=CC(=O)CC([CH2])(C)C + hydrogen atom, [H] | 428 |

CS(=O)(=O)COC(=O)C(N)F

| bond | radicals formed | enthalpy of homolysis (kJ/mol) |
| --- | --- | --- |
| C-S | methyl radical, [CH3] + NC(F)C(=O)OC[S](=O)=O | 303 |
| C-S | C[S](=O)=O + [CH2]OC(=O)C(N)F | 280 |
| C-O | [CH2]S(C)(=O)=O + NC(F)C([O])=O | 375 |
| C-O | CS(=O)(=O)C[O] + NC(F)[C]=O | 417 |
| C-C | CS(=O)(=O)CO[C]=O + N[CH]F | 380 |
| C-N | CS(=O)(=O)COC(=O)[CH]F + amino radical, [NH2] | 372 |
| C-F | CS(=O)(=O)COC(=O)[CH]N + fluorine atom, [F] | 401 |
| C-H | [CH2]S(=O)(=O)COC(=O)C(N)F + hydrogen atom, [H] | 439 |
| C-H | CS(=O)(=O)[CH]OC(=O)C(N)F + hydrogen atom, [H] | 418 |
| C-H | CS(=O)(=O)COC(=O)[C](N)F + hydrogen atom, [H] | 365 |
| N-H | CS(=O)(=O)COC(=O)C([NH])F + hydrogen atom, [H] | 447 |